Bond lengths and angles, calculated (isolated molecules, atoms numbered as in the SMILES, hydrogens last)

**NC(=O)c1nnc(/C=C(\CO)c2cncnn2)[nH]1**

| bond | length (Å) |
| --- | --- |
| N1-C2 | 1.344 |
| C2=O3 | 1.218 |
| C2-C4 | 1.481 |
| C4:N5 | 1.309 |
| N5:N6 | 1.369 |
| N6:C7 | 1.325 |
| C7-C8 | 1.449 |
| C8=C9 | 1.345 |
| C9-C10 | 1.512 |
| C10-O11 | 1.411 |
| C9-C12 | 1.474 |
| C12:C13 | 1.403 |
| C13:N14 | 1.321 |
| N14:C15 | 1.337 |
| C15:N16 | 1.329 |
| N16:N17 | 1.328 |
| C7:N18 | 1.359 |
| N18:C4 | 1.352 |
| N17:C12 | 1.334 |
| N1-H19 | 1.002 |
| N1-H20 | 1.004 |
| C8-H21 | 1.082 |
| C10-H22 | 1.089 |
| C10-H23 | 1.092 |
| O11-H24 | 0.968 |
| C13-H25 | 1.082 |
| C15-H26 | 1.080 |
| N18-H27 | 1.007 |

| angle | value (degrees) |
| --- | --- |
| N1-C2-O3 | 125.9 |
| N1-C2-C4 | 114.1 |
| O3-C2-C4 | 120.0 |
| C2-C4-N5 | 127.7 |
| C2-C4-N18 | 121.6 |
| N5-C4-N18 | 110.7 |
| C4-N5-N6 | 106.9 |
| N5-N6-C7 | 107.8 |
| N6-C7-C8 | 127.0 |
| N6-C7-N18 | 109.1 |
| C8-C7-N18 | 123.8 |
| C7-C8-C9 | 124.1 |
| C8-C9-C10 | 122.9 |
| C8-C9-C12 | 118.7 |

**NC(=O)c1nnc(CCCNC(=O)n2cnnn2)o1**

| bond | length (Å) |
| --- | --- |
| N1-C2 | 1.348 |
| C2=O3 | 1.213 |
| C2-C4 | 1.491 |
| C4:N5 | 1.289 |
| N5:N6 | 1.397 |
| N6:C7 | 1.294 |
| C7-C8 | 1.481 |
| C8-C9 | 1.531 |
| C9-C10 | 1.526 |
| C10-N11 | 1.456 |
| N11-C12 | 1.339 |
| C12=O13 | 1.207 |
| C12-N14 | 1.434 |
| N14:C15 | 1.345 |
| C15:N16 | 1.309 |
| N16:N17 | 1.365 |
| N17:N18 | 1.285 |
| C7:O19 | 1.355 |
| O19:C4 | 1.349 |
| N18:N14 | 1.351 |
| N1-H20 | 1.006 |
| N1-H21 | 1.005 |
| C8-H22 | 1.089 |
| C8-H23 | 1.090 |
| C9-H24 | 1.090 |
| C9-H25 | 1.089 |
| C10-H26 | 1.089 |
| C10-H27 | 1.089 |
| N11-H28 | 1.007 |
| C15-H29 | 1.073 |

| angle | value (degrees) |
| --- | --- |
| N1-C2-O3 | 126.1 |
| N1-C2-C4 | 113.1 |
| O3-C2-C4 | 120.8 |
| C2-C4-N5 | 127.7 |
| C2-C4-O19 | 118.8 |
| N5-C4-O19 | 113.2 |
| C4-N5-N6 | 105.9 |
| N5-N6-C7 | 105.9 |
| N6-C7-C8 | 128.0 |
| N6-C7-O19 | 112.8 |
| C8-C7-O19 | 119.0 |
| C7-C8-C9 | 112.9 |
| C8-C9-C10 | 114.3 |
| C9-C10-N11 | 113.1 |

**NC(=O)c1nnc(S(=O)(=O)c2nncnc2C=O)nc1C(N)=O**

| bond | length (Å) |
| --- | --- |
| N1-C2 | 1.340 |
| C2=O3 | 1.222 |
| C2-C4 | 1.511 |
| C4:N5 | 1.338 |
| N5:N6 | 1.319 |
| N6:C7 | 1.325 |
| C7-S8 | 1.794 |
| S8=O9 | 1.423 |
| S8=O10 | 1.422 |
| S8-C11 | 1.806 |
| C11:N12 | 1.320 |
| N12:N13 | 1.333 |
| N13:C14 | 1.327 |
| C14:N15 | 1.337 |
| N15:C16 | 1.321 |
| C16-C17 | 1.500 |
| C17=O18 | 1.204 |
| C7:N19 | 1.318 |
| N19:C20 | 1.327 |
| C20-C21 | 1.532 |
| C21-N22 | 1.339 |
| C21=O23 | 1.216 |
| C20:C4 | 1.411 |
| C16:C11 | 1.408 |
| N1-H24 | 1.005 |
| N1-H25 | 1.004 |
| C14-H26 | 1.080 |
| C17-H27 | 1.099 |
| N22-H28 | 1.005 |
| N22-H29 | 1.013 |

| angle | value (degrees) |
| --- | --- |
| N1-C2-O3 | 123.6 |
| N1-C2-C4 | 114.1 |
| O3-C2-C4 | 122.3 |
| C2-C4-N5 | 113.0 |
| C2-C4-C20 | 126.3 |
| N5-C4-C20 | 120.7 |
| C4-N5-N6 | 121.0 |
| N5-N6-C7 | 115.4 |
| N6-C7-S8 | 116.4 |
| N6-C7-N19 | 128.1 |
| S8-C7-N19 | 115.5 |
| C7-S8-O9 | 110.0 |
| C7-S8-O10 | 106.4 |
| C7-S8-C11 | 100.8 |

**NC(=O)c1nnc(SCc2cnnnc2N)o1**

| bond | length (Å) |
| --- | --- |
| N1-C2 | 1.348 |
| C2=O3 | 1.210 |
| C2-C4 | 1.493 |
| C4:N5 | 1.288 |
| N5:N6 | 1.395 |
| N6:C7 | 1.298 |
| C7-S8 | 1.726 |
| S8-C9 | 1.822 |
| C9-C10 | 1.498 |
| C10:C11 | 1.378 |
| C11:N12 | 1.336 |
| N12:N13 | 1.322 |
| N13:N14 | 1.312 |
| N14:C15 | 1.348 |
| C15-N16 | 1.359 |
| C7:O17 | 1.349 |
| O17:C4 | 1.354 |
| C15:C10 | 1.400 |
| N1-H18 | 1.004 |
| N1-H19 | 1.003 |
| C9-H20 | 1.087 |
| C9-H21 | 1.090 |
| C11-H22 | 1.084 |
| N16-H23 | 1.007 |
| N16-H24 | 1.012 |

| angle | value (degrees) |
| --- | --- |
| N1-C2-O3 | 126.1 |
| N1-C2-C4 | 112.5 |
| O3-C2-C4 | 121.4 |
| C2-C4-N5 | 127.8 |
| C2-C4-O17 | 119.1 |
| N5-C4-O17 | 113.2 |
| C4-N5-N6 | 106.1 |
| N5-N6-C7 | 105.6 |
| N6-C7-S8 | 129.6 |
| N6-C7-O17 | 113.1 |
| S8-C7-O17 | 117.2 |
| C7-S8-C9 | 99.0 |
| S8-C9-C10 | 114.9 |
| C9-C10-C11 | 121.2 |

**NC(=O)c1nncc(C#Cn2ccnn2)c1Br**

| bond | length (Å) |
| --- | --- |
| N1-C2 | 1.348 |
| C2=O3 | 1.215 |
| C2-C4 | 1.516 |
| C4:N5 | 1.335 |
| N5:N6 | 1.325 |
| N6:C7 | 1.323 |
| C7:C8 | 1.402 |
| C8-C9 | 1.419 |
| C9#C10 | 1.205 |
| C10-N11 | 1.345 |
| N11:C12 | 1.363 |
| C12:C13 | 1.362 |
| C13:N14 | 1.370 |
| N14:N15 | 1.286 |
| C8:C16 | 1.392 |
| C16-Br17 | 1.869 |
| C16:C4 | 1.402 |
| N15:N11 | 1.373 |
| N1-H18 | 1.004 |
| N1-H19 | 1.002 |
| C7-H20 | 1.081 |
| C12-H21 | 1.074 |
| C13-H22 | 1.074 |

| angle | value (degrees) |
| --- | --- |
| N1-C2-O3 | 124.2 |
| N1-C2-C4 | 113.4 |
| O3-C2-C4 | 122.4 |
| C2-C4-N5 | 113.9 |
| C2-C4-C16 | 124.1 |
| N5-C4-C16 | 121.9 |
| C4-N5-N6 | 121.8 |
| N5-N6-C7 | 118.6 |
| N6-C7-C8 | 123.8 |
| C7-C8-C9 | 119.7 |
| C7-C8-C16 | 117.1 |
| C9-C8-C16 | 123.2 |
| C8-C9-C10 | 177.4 |
| C9-C10-N11 | 178.7 |

**NC(=O)c1nncc(CC(F)F)n1**

| bond | length (Å) |
| --- | --- |
| N1-C2 | 1.349 |
| C2=O3 | 1.211 |
| C2-C4 | 1.518 |
| C4:N5 | 1.329 |
| N5:N6 | 1.332 |
| N6:C7 | 1.324 |
| C7:C8 | 1.400 |
| C8-C9 | 1.497 |
| C9-C10 | 1.511 |
| C10-F11 | 1.354 |
| C10-F12 | 1.361 |
| C8:N13 | 1.323 |
| N13:C4 | 1.336 |
| N1-H14 | 1.002 |
| N1-H15 | 1.004 |
| C7-H16 | 1.081 |
| C9-H17 | 1.089 |
| C9-H18 | 1.089 |
| C10-H19 | 1.088 |

| angle | value (degrees) |
| --- | --- |
| N1-C2-O3 | 125.2 |
| N1-C2-C4 | 113.5 |
| O3-C2-C4 | 121.3 |
| C2-C4-N5 | 116.7 |
| C2-C4-N13 | 116.8 |
| N5-C4-N13 | 126.5 |
| C4-N5-N6 | 118.6 |
| N5-N6-C7 | 117.8 |
| N6-C7-C8 | 122.1 |
| C7-C8-C9 | 122.7 |
| C7-C8-N13 | 119.9 |
| C9-C8-N13 | 117.4 |
| C8-C9-C10 | 110.4 |
| C9-C10-F11 | 109.5 |